Enthalpies of isomers, calculated (gas phase, 298.15 K)

C7H9BF3N5O4 (±0.3 kcal/mol):

isomer                                         enthalpy above the lowest of these (kcal/mol)
C[C@@](CB(O)O)(O[C@@](N)(C#N)c1nnno1)C(F)(F)F  1.7
C[C@@](CB(O)O)(O[C@](N)(C#N)c1nnno1)C(F)(F)F   0.0

C13H15F3N2O4S (±0.3 kcal/mol):

isomer                                                                 enthalpy above the lowest of these (kcal/mol)
C#C[C@@]1(C)O[C@@H](C(F)(F)F)[C@H]2[C@H](S)CN(C=O)[C@]2(C(=O)NC)O1     13.6
C#C[C@@]1(C)O[C@@H](C(F)(F)F)[C@@H]2[C@@H](S)CN(C=O)[C@@]2(C(=O)NC)O1  9.0
C#C[C@@]1(C)O[C@@H](C(F)(F)F)[C@@H]2[C@@H](S)CN(C=O)[C@]2(C(=O)NC)O1   2.7
C#C[C@@]1(C)O[C@@H](C(F)(F)F)[C@H]2[C@H](S)CN(C=O)[C@@]2(C(=O)NC)O1    0.0

C9H10BrN (±0.5 kcal/mol):

isomer                 enthalpy above the lowest of these (kcal/mol)
C=Cc1cccc(NCBr)c1      4.9
Cc1ccc(C/N=C\Br)cc1    4.1
C/C(Br)=C/c1ccc(N)cc1  0.0

C8H14O3 (±0.2 kcal/mol):

isomer             enthalpy above the lowest of these (kcal/mol)
COCCC(=O)/C=C\CCO  1.1
COCCC(=O)/C=C/CCO  0.0